Distorted molecules: computed positions (Å), displacements from the relaxed shape (Å), forces (eV/Å, ±0.009) and work on the way back, half of force times distance (eV); atoms in the order of the SMILES, hydrogens last

C/N=C\C=C/CF:

C1: at (1.545, -0.019, 2.233); moved by (0.010, 0.008, -0.014); force (-0.595, -0.854, 0.761); work (0.012)
N2: at (0.222, 0.545, 2.018); moved by (-0.001, -0.009, 0.027); force (-1.230, -0.031, -1.999); work (0.026)
C3: at (-0.317, 0.435, 0.817); moved by (-0.041, -0.007, -0.003); force (2.253, -0.113, 1.885); work (0.049)
C4: at (0.349, -0.192, -0.332); moved by (0.010, 0.011, 0.009); force (-0.780, -0.202, -0.922); work (0.009)
C5: at (-0.226, -0.370, -1.546); moved by (0.025, -0.013, -0.009); force (-1.084, 0.720, 0.986); work (0.023)
C6: at (-1.623, 0.067, -1.925); moved by (0.011, 0.012, -0.014); force (-0.814, -0.250, 1.830); work (0.019)
F7: at (-1.592, 0.656, -3.151); moved by (0.008, 0.013, 0.017); force (0.024, 0.408, -0.681); work (0.003)
H8: at (1.541, -1.116, 2.073); moved by (0.007, -0.010, -0.013); force (0.090, 0.515, -0.056); work (0.002)
H9: at (2.289, 0.440, 1.611); moved by (-0.013, 0.024, 0.002); force (0.453, 0.225, -0.369); work (0.001)
H10: at (1.793, 0.145, 3.284); moved by (-0.010, -0.019, 0.003); force (0.118, 0.023, -0.231); work (0.001)
H11: at (-1.276, 0.891, 0.697); moved by (-0.018, 0.007, 0.014); force (-0.479, 0.100, -0.070); work (-0.004)
H12: at (1.345, -0.591, -0.240); moved by (0.000, -0.010, -0.015); force (0.150, 0.070, 0.356); work (0.003)
H13: at (0.275, -0.866, -2.340); moved by (-0.022, -0.022, -0.006); force (0.610, -0.337, -0.458); work (0.002)
H14: at (-2.071, 0.794, -1.168); moved by (-0.003, 0.021, 0.053); force (0.624, -0.878, -1.103); work (0.039)
H15: at (-2.325, -0.806, -1.991); moved by (-0.035, 0.008, -0.011); force (0.662, 0.606, 0.072); work (0.010)

Sum of the work: 0.193 eV. Energy above the relaxed shape: 0.200 eV

C[C@@H](O[N+](=O)[O-])C(=O)O:

C1: at (0.754, 1.259, 0.949); moved by (0.002, 0.000, 0.012); force (-1.674, 0.202, 0.062); work (0.001)
C2: at (0.350, 0.184, -0.042); moved by (-0.001, -0.014, 0.027); force (-0.179, 0.894, -1.713); work (0.029)
O3: at (0.814, -1.039, 0.487); moved by (0.009, -0.006, -0.002); force (-0.129, -0.337, 0.039); work (0.000)
N4: at (0.646, -2.122, -0.381); moved by (0.003, 0.011, 0.002); force (0.230, -2.598, -0.655); work (0.015)
O5: at (0.230, -1.943, -1.525); moved by (-0.021, -0.044, -0.027); force (0.519, 0.359, 1.717); work (0.037)
O6: at (0.983, -3.201, 0.123); moved by (0.039, -0.031, -0.003); force (-0.635, 2.347, -0.756); work (0.048)
C7: at (-1.183, 0.163, -0.253); moved by (-0.027, -0.001, -0.005); force (0.319, -1.530, 0.906); work (0.006)
O8: at (-1.892, -0.685, 0.265); moved by (0.004, -0.054, 0.011); force (0.617, 1.652, -0.997); work (0.049)
O9: at (-1.557, 1.177, -1.051); moved by (-0.005, -0.009, -0.025); force (-0.885, -0.417, 0.329); work (0.000)
H10: at (0.255, 1.070, 1.919); moved by (-0.036, 0.012, 0.018); force (0.447, 0.203, -0.468); work (0.011)
H11: at (0.484, 2.254, 0.572); moved by (0.055, 0.020, -0.010); force (-0.298, -0.407, 0.067); work (0.013)
H12: at (1.796, 1.286, 1.032); moved by (-0.037, 0.023, -0.022); force (1.552, -0.244, 0.445); work (0.036)
H13: at (0.836, 0.362, -1.046); moved by (0.017, -0.009, -0.011); force (-0.536, -0.147, 1.011); work (0.009)
H14: at (-2.534, 1.138, -1.121); moved by (-0.020, 0.004, -0.035); force (0.653, 0.024, 0.014); work (0.007)

Sum of the work: 0.260 eV. Energy above the relaxed shape: 0.261 eV

C/C=C\N(C)CN:

C1: at (-0.717, 1.485, -1.859); moved by (0.000, 0.000, 0.000); force (0.005, -0.033, 0.007); work (0.000)
C2: at (-1.459, 0.899, -0.701); moved by (0.000, 0.000, 0.000); force (-0.012, 0.011, -0.026); work (0.000)
C3: at (-0.916, 0.100, 0.222); moved by (0.000, 0.000, 0.000); force (-0.007, -0.010, 0.013); work (0.000)
N4: at (0.427, -0.346, 0.202); moved by (0.000, 0.000, 0.000); force (0.024, -0.021, 0.011); work (0.000)
C5: at (0.669, -1.373, -0.806); moved by (0.000, 0.000, 0.000); force (0.009, 0.004, -0.011); work (0.000)
C6: at (0.874, -0.784, 1.524); moved by (0.000, 0.000, 0.000); force (-0.154, 0.045, -0.018); work (0.000)
N7: at (0.944, 0.266, 2.509); moved by (0.000, 0.000, 0.000); force (-2.730, 0.921, 0.798); work (0.000)
H8: at (0.357, 1.413, -1.699); moved by (0.000, 0.000, 0.000); force (-0.007, 0.008, 0.000); work (0.000)
H9: at (-0.959, 0.969, -2.791); moved by (0.000, 0.000, 0.000); force (0.006, -0.001, 0.003); work (0.000)
H10: at (-0.983, 2.532, -1.997); moved by (0.000, 0.000, 0.000); force (-0.003, 0.025, -0.001); work (0.000)
H11: at (-2.511, 1.131, -0.599); moved by (0.000, 0.000, 0.000); force (0.002, 0.001, -0.002); work (0.000)
H12: at (-1.531, -0.255, 1.049); moved by (0.000, 0.000, 0.000); force (-0.001, -0.003, 0.001); work (0.000)
H13: at (0.114, -2.298, -0.604); moved by (0.000, 0.000, 0.000); force (-0.008, -0.011, 0.005); work (0.000)
H14: at (1.733, -1.606, -0.831); moved by (0.000, 0.000, 0.000); force (-0.003, 0.006, 0.002); work (0.000)
H15: at (0.373, -1.005, -1.784); moved by (0.000, 0.000, 0.000); force (0.002, 0.001, -0.005); work (0.000)
H16: at (0.217, -1.573, 1.917); moved by (0.000, 0.000, 0.000); force (0.007, 0.006, -0.004); work (0.000)
H17: at (1.866, -1.215, 1.398); moved by (0.000, 0.000, 0.000); force (0.029, 0.022, 0.011); work (0.000)
H18: at (-0.071, 0.659, 2.733); moved by (-0.092, 0.035, 0.021); force (2.941, -1.070, -0.764); work (0.162)
H19: at (1.483, 1.038, 2.140); moved by (0.000, 0.000, 0.000); force (-0.097, 0.097, -0.020); work (0.000)

Sum of the work: 0.162 eV. Energy above the relaxed shape: 0.180 eV